# Conformers, calculated (gas phase, atoms numbered as in the SMILES, hydrogens last, machine-learned potential, ±0.4 kJ/mol)

## O/N=C(/CF)B(O)O

| conformer | shape | ΔE (kJ/mol) |
| --- | --- | --- |
| 1 | H9-O1-N2-C3 -179°; N2-C3-C4-F5 -112°; N2-C3-B6-O7 -168°; C3-B6-O7-H12 -180°; C3-B6-O8-H13 -4°; hydrogen bond O8-H···O1 1.94 Å | 0.0 |
| 2 | H9-O1-N2-C3 180°; N2-C3-C4-F5 -1°; N2-C3-B6-O7 0°; C3-B6-O7-H12 0°; C3-B6-O8-H13 -180°; hydrogen bond O7-H···O1 1.90 Å | 5.1 |
| 3 | H9-O1-N2-C3 3°; N2-C3-C4-F5 -132°; N2-C3-B6-O7 165°; C3-B6-O7-H12 -7°; C3-B6-O8-H13 177°; hydrogen bond O1-H···O8 1.84 Å | 12.0 |

## O/N=C(\CF)B(O)O

| conformer | shape | ΔE (kJ/mol) |
| --- | --- | --- |
| 1 | H9-O1-N2-C3 180°; N2-C3-C4-F5 179°; N2-C3-B6-O7 -180°; C3-B6-O7-H12 0°; C3-B6-O8-H13 0°; hydrogen bond O8-H···N2 2.26 Å | 0.0 |
| 2 | H9-O1-N2-C3 -180°; N2-C3-C4-F5 179°; N2-C3-B6-O7 -179°; C3-B6-O7-H12 0°; C3-B6-O8-H13 -180° | 7.5 |
| 3 | H9-O1-N2-C3 179°; N2-C3-C4-F5 -179°; N2-C3-B6-O7 179°; C3-B6-O7-H12 -180°; C3-B6-O8-H13 0°; hydrogen bond O8-H···N2 2.22 Å | 8.4 |

## O/N=C(\CF)Cc1ccco1

| conformer | shape | ΔE (kJ/mol) |
| --- | --- | --- |
| 1 | H12-O1-N2-C3 -178°; N2-C3-C4-F5 161°; N2-C3-C6-C7 112°; C3-C6-C7-C8 102° | 0.0 |
| 2 | H12-O1-N2-C3 -178°; N2-C3-C4-F5 162°; N2-C3-C6-C7 111°; C3-C6-C7-C8 110° | 0.1 |
| 3 | H12-O1-N2-C3 -177°; N2-C3-C4-F5 149°; N2-C3-C6-C7 106°; C3-C6-C7-C8 -104° | 3.5 |

## O/N=C(/COC(F)(F)F)B(O)O

| conformer | shape | ΔE (kJ/mol) |
| --- | --- | --- |
| 1 | H13-O1-N2-C3 179°; N2-C3-C4-O5 112°; C3-C4-O5-C6 170°; C4-O5-C6-F7 -62°; N2-C3-B10-O11 -11°; hydrogen bond O11-H···O1 1.95 Å | 0.0 |
| 2 | H13-O1-N2-C3 -2°; N2-C3-C4-O5 135°; C3-C4-O5-C6 -86°; C4-O5-C6-F7 -61°; N2-C3-B10-O11 -169°; hydrogen bond O1-H···O12 1.83 Å; hydrogen bond O11-H···O5 2.05 Å | 16.1 |
| 3 | H13-O1-N2-C3 4°; N2-C3-C4-O5 113°; C3-C4-O5-C6 167°; C4-O5-C6-F7 58°; N2-C3-B10-O11 -11°; hydrogen bond O1-H···O11 1.85 Å | 34.2 |
| 4 | H13-O1-N2-C3 4°; N2-C3-C4-O5 121°; C3-C4-O5-C6 -83°; C4-O5-C6-F7 -57°; N2-C3-B10-O11 167°; hydrogen bond O1-H···O12 1.85 Å | 37.6 |
| 5 | H13-O1-N2-C3 0°; N2-C3-C4-O5 3°; C3-C4-O5-C6 -175°; C4-O5-C6-F7 62°; N2-C3-B10-O11 -1°; hydrogen bond O1-H···O11 1.84 Å | 49.3 |